# Isomers, calculated (isolated molecules, 298.15 K)

## C8H12O2S (±0.9 kJ/mol)

| isomer | relative enthalpy (kJ/mol) |
| --- | --- |
| C=C/C=C(\C(=O)CC)[S@@](C)=O | 0 |
| C=C/C=C(/C(=O)CC)[S@@](C)=O | 1 |

## C14H16N4OS2 (±4 kJ/mol)

| isomer | relative enthalpy (kJ/mol) |
| --- | --- |
| O=C(N[C@@H]1CNc2ncsc2C1)[C@@H]1C[C@@H](S)c2[nH]ccc21 | 0 |
| O=C(Cc1nnsn1)[C@@H]1CC[C@H]2CCc3sncc3[C@@H]2C1 | 70 |

## C9H13ClF2O4 (±1.1 kJ/mol)

| isomer | relative enthalpy (kJ/mol) |
| --- | --- |
| COCO[C@@]1(Cl)[C@@H](C(=O)OC)C[C@@H](F)[C@@H]1F | 0 |
| COCO[C@]1(Cl)[C@@H](C(=O)OC)C[C@@H](F)[C@@H]1F | 2 |
| COCO[C@@]1(Cl)[C@H](C(=O)OC)C[C@@H](F)[C@@H]1F | 4 |
| COCO[C@@]1(Cl)[C@@H](C(=O)OC)C[C@H](F)[C@H]1F | 8 |

## C10H13NO (±0.9 kJ/mol)

| isomer | relative enthalpy (kJ/mol) |
| --- | --- |
| COC/C=C/c1cccc(N)c1 | 0 |
| COC/C=C\c1cccc(N)c1 | 6 |

## C8H14N2O3 (±1 kJ/mol)

| isomer | relative enthalpy (kJ/mol) |
| --- | --- |
| CC(=O)N[C@@H]1CCC[C@@H](C(N)=O)O1 | 0 |
| CC(=O)N[C@@H]1CCC[C@H](C(N)=O)O1 | 9 |

## C13H12O2S (±1.1 kJ/mol)

| isomer | relative enthalpy (kJ/mol) |
| --- | --- |
| C=C(CO/C=C\c1ccco1)c1cccs1 | 0 |
| C=C(CO/C=C/c1ccco1)c1cccs1 | 2 |

## C8H7NO2 (±2 kJ/mol)

| isomer | relative enthalpy (kJ/mol) |
| --- | --- |
| C=Cc1cccnc1C(=O)O | 0 |
| COc1ccc(O)c(C#N)c1 | 56 |
| CC(=O)c1ccc(CC#N)o1 | 76 |
| N#C/C=C(\O)Cc1ccco1 | 109 |
| N#CC[C@@H](C=O)c1ccco1 | 113 |
| CC#C[C@@H]1C(=O)OC[C@H]1C#N | 169 |
| COc1ccc2nocc2c1 | 199 |
| C#CC/C(O)=C/C(=O)CC#N | 200 |
| C#Cc1oc(N)cc1C(C)=O | 203 |
| C=C[C@@H](OC#N)c1ccco1 | 231 |
| C#CC/C(=N/O)c1ccco1 | 377 |
| C#CC/C=N\OC(=O)CC#C | 493 |

## C12H21N3O (±1.1 kJ/mol)

| isomer | relative enthalpy (kJ/mol) |
| --- | --- |
| C#C[C@@H]1N[C@H]2CNCN[C@@]2(OC)CC[C@@H]1C | 0 |
| C#C[C@@H]1N[C@@H]2CNCN[C@@]2(OC)CC[C@@H]1C | 4 |
| C#C[C@@H]1N[C@@H]2CNCN[C@]2(OC)CC[C@@H]1C | 6 |
| C#C[C@@H]1N[C@@H]2CNCN[C@]2(OC)CC[C@H]1C | 10 |